## Calculated bonds broken and formed (gas phase, 298.15 K, bond dissociation enthalpies in kcal/mol, ±0.7 kcal/mol)

CC(=O)CCC(O)C(O)Cc1ccccc1 + chloromethane (CCl) -> CCC(O)C(O)Cc1ccccc1 + CC(=O)CCl; broken C-C in CC(=O)CCC(O)C(O)Cc1ccccc1 87.1, C-Cl in chloromethane (CCl) 83.6; formed C-C in CCC(O)C(O)Cc1ccccc1 89.5, C-Cl in CC(=O)CCl 76.2; ΔH 170.7 - 165.7 = 5.0 kcal/mol

NC(=O)c1ccc2c(-c3ccccc3)c[nH]c2c1 + hydrogen sulfide (S) -> Sc1ccc2c(-c3ccccc3)c[nH]c2c1 + formamide (NC=O); broken C-C in NC(=O)c1ccc2c(-c3ccccc3)c[nH]c2c1 102.0, S-H in hydrogen sulfide (S) 90.9; formed C-S in Sc1ccc2c(-c3ccccc3)c[nH]c2c1 87.9, C-H in formamide (NC=O) 93.8; ΔH 192.9 - 181.7 = 11.2 kcal/mol